## Tautomers, computed (isolated molecules, 298.15 K, machine-learned potential, ±0.02 eV)

tautomer A: tautomer B | ΔH (A to B) (eV) | ΔG (A to B) (eV) | B at equilibrium (%)
- CN(C)C1CC(C(=N)O)C(=O)O1: CN(C)C1CC(C(N)=O)C(=O)O1 | -0.559 | -0.574 | >99
- CN(C)C1CC(C(=N)O)=C(O)O1: CN(C)C1CC(C(N)=O)C(=O)O1 | -1.112 | -1.128 | >99
- CN(C)C1CC(=C(N)O)C(=O)O1: CN(C)C1CC(C(N)=O)C(=O)O1 | -0.397 | -0.411 | >99
- CN(C)C1CC(C(N)=O)=C(O)O1: CN(C)C1CC(C(N)=O)C(=O)O1 | -0.483 | -0.483 | >99
- N=C(O)c1ccc(C(=O)OO)o1: NC(=O)c1ccc(C(=O)OO)o1 | -0.528 | -0.549 | >99
- N=c1nc(C=O)cc[nH]1: Nc1nccc(C=O)n1 | -0.738 | -0.736 | >99
- N=c1nccc(C=O)[nH]1: Nc1nccc(C=O)n1 | -0.728 | -0.729 | >99
- [N-]=[N+]=NC(O)=Cc1ccco1: [N-]=[N+]=NC(=O)Cc1ccco1 | -0.480 | -0.510 | >99
- C=C1C=C(Br)C=C(C(=O)O)N1: Cc1cc(Br)cc(C(=O)O)n1 | -0.938 | -0.953 | >99
- COC(=O)C=C(O)C=CCO: COC(=O)CC(=O)C=CCO | 0.178 | 0.148 | <1
- N#Cc1oc(C(=N)O)cc1[N+](=O)[O-]: N#Cc1oc(C(N)=O)cc1[N+](=O)[O-] | -0.520 | -0.540 | >99
- CCC1=C(O)NC(=O)C1: CCC1CC(=O)NC1=O | -1.050 | -1.015 | >99
- CCC1CC(=O)N=C1O: CCC1CC(=O)NC1=O | -0.712 | -0.717 | >99
- CCC1C=C(O)N=C1O: CCC1CC(=O)NC1=O | -1.449 | -1.458 | >99
- CCC1=C(O)N=C(O)C1: CCC1CC(=O)NC1=O | -1.408 | -1.397 | >99
- C=C(S)P(C)C: CC(=S)P(C)C | -0.147 | -0.147 | >99